# Bonds broken and formed, computed (gas phase, 298.15 K, bond dissociation enthalpies in kcal/mol, machine-learned potential, ±0.5 kcal/mol)

Cc1cocc1C#N + N → Cc1cocc1N + C#N; broken C-C in Cc1cocc1C#N 141.2, N-H in N 107.2; formed C-N in Cc1cocc1N 107.0, C-H in C#N 126.3; ΔH 248.4 - 233.3 = 15.1 kcal/mol